**Conformers, calculated (isolated molecules, atoms numbered as in the SMILES, hydrogens last, from a machine-learned potential, ±0.4 kJ/mol)**

CCOc1ccncc1/C(CC)=N\[C@@]1(/C=N\O)CCCO1:

{"conformer": "1", "shape": "C1-C2-O3-C4 179°; C2-O3-C4-C5 0°; C8-C9-C10-C11 95°; C9-C10-C11-C12 179°; C10-N13-C14-C15 112°; hydrogen bond O17-H···N13 1.82 Å", "energy_above_the_lowest_kj_per_mol": 0.0}
{"conformer": "2", "shape": "C1-C2-O3-C4 -179°; C2-O3-C4-C5 -6°; C8-C9-C10-C11 -66°; C9-C10-C11-C12 180°; C10-N13-C14-C15 111°", "energy_above_the_lowest_kj_per_mol": 0.8}
{"conformer": "3", "shape": "C1-C2-O3-C4 80°; C2-O3-C4-C5 1°; C8-C9-C10-C11 100°; C9-C10-C11-C12 -180°; C10-N13-C14-C15 119°; hydrogen bond O17-H···N13 1.81 Å", "energy_above_the_lowest_kj_per_mol": 4.1}
{"conformer": "4", "shape": "C1-C2-O3-C4 -78°; C2-O3-C4-C5 -2°; C8-C9-C10-C11 -63°; C9-C10-C11-C12 -67°; C10-N13-C14-C15 109°; hydrogen bond O17-H···O21 1.80 Å", "energy_above_the_lowest_kj_per_mol": 7.7}
{"conformer": "5", "shape": "C1-C2-O3-C4 86°; C2-O3-C4-C5 -8°; C8-C9-C10-C11 78°; C9-C10-C11-C12 63°; C10-N13-C14-C15 133°; hydrogen bond O17-H···N13 1.84 Å", "energy_above_the_lowest_kj_per_mol": 11.1}

CCOc1ccncc1[C@@H](O)[C@@H]1CCO[C@@H](C(F)(F)F)C1:

{"conformer": "1", "shape": "C1-C2-O3-C4 -176°; C2-O3-C4-C5 -4°; C8-C9-C10-O11 -17°; C9-C10-O11-H31 -66°; C9-C10-C12-C13 -68°; C10 on C12 equatorial; C17 on C16 axial", "energy_above_the_lowest_kj_per_mol": 0.0}
{"conformer": "2", "shape": "C1-C2-O3-C4 -79°; C2-O3-C4-C5 -4°; C8-C9-C10-O11 126°; C9-C10-O11-H31 55°; C9-C10-C12-C13 177°; C10 on C12 equatorial; C17 on C16 axial", "energy_above_the_lowest_kj_per_mol": 2.8}
{"conformer": "3", "shape": "C1-C2-O3-C4 -179°; C2-O3-C4-C5 -1°; C8-C9-C10-O11 -39°; C9-C10-O11-H31 -171°; C9-C10-C12-C13 -177°; C10 on C12 equatorial; C17 on C16 axial", "energy_above_the_lowest_kj_per_mol": 9.3}
{"conformer": "4", "shape": "C1-C2-O3-C4 180°; C2-O3-C4-C5 1°; C8-C9-C10-O11 -19°; C9-C10-O11-H31 -66°; C9-C10-C12-C13 -68°", "energy_above_the_lowest_kj_per_mol": 13.6}
{"conformer": "5", "shape": "C1-C2-O3-C4 76°; C2-O3-C4-C5 10°; C8-C9-C10-O11 124°; C9-C10-O11-H31 54°; C9-C10-C12-C13 174°", "energy_above_the_lowest_kj_per_mol": 15.7}

CCOc1ccncc1[C@@H](O)[C@@H]1CCO[C@H](C(F)(F)F)C1:

{"conformer": "1", "shape": "C1-C2-O3-C4 180°; C2-O3-C4-C5 0°; C8-C9-C10-O11 126°; C9-C10-O11-H31 55°; C9-C10-C12-C13 176°; C10 on C12 equatorial; C17 on C16 equatorial", "energy_above_the_lowest_kj_per_mol": 0.0}
{"conformer": "2", "shape": "C1-C2-O3-C4 174°; C2-O3-C4-C5 8°; C8-C9-C10-O11 136°; C9-C10-O11-H31 46°; C9-C10-C12-C13 62°; C10 on C12 equatorial; C17 on C16 equatorial", "energy_above_the_lowest_kj_per_mol": 1.9}
{"conformer": "3", "shape": "C1-C2-O3-C4 179°; C2-O3-C4-C5 2°; C8-C9-C10-O11 -20°; C9-C10-O11-H31 -65°; C9-C10-C12-C13 -66°; C10 on C12 equatorial; C17 on C16 equatorial", "energy_above_the_lowest_kj_per_mol": 2.6}
{"conformer": "4", "shape": "C1-C2-O3-C4 180°; C2-O3-C4-C5 2°; C8-C9-C10-O11 -20°; C9-C10-O11-H31 -169°; C9-C10-C12-C13 -66°; C10 on C12 equatorial; C17 on C16 equatorial", "energy_above_the_lowest_kj_per_mol": 6.6}